## Enthalpies of isomers (computed, gas phase, 298.15 K)

### C8H11NS (±0.5 kcal/mol)

isomer: enthalpy above the lowest of these (kcal/mol)
- CC(C)c1cccnc1S: 0.0
- CCc1ncccc1SC: 4.6
- CSc1cccc(CN)c1: 5.5
- CSc1ccc(CN)cc1: 5.8
- CNc1cccc(SC)c1: 7.8
- CN(C)c1cccc(S)c1: 12.3
- CN(C)c1ccc(S)cc1: 12.8
- C=C(C)c1ccc(CN)s1: 16.5
- C=CCc1ccc(SC)[nH]1: 20.7
- Nc1ccc(C2CCC2)s1: 25.0
- CSc1ccc(C2CC2)[nH]1: 27.0
- NCc1ccc(C2CC2)s1: 28.4

### C12H10O2 (±0.2 kcal/mol)

- C#C[C@H]1C[C@H](c2ccccc2)OC1=O: 0.0
- C#C[C@H]1C[C@@H](c2ccccc2)OC1=O: 0.1

### C8H8N2S2 (±0.2 kcal/mol)

- c1cnc2c(c1)S[C@H]1SCN[C@@H]21: 0.0
- c1cnc2c(c1)S[C@H]1SCN[C@H]21: 10.7

### C11H15NO3 (±0.2 kcal/mol)

- CC(=O)NC[C@H](O)[C@@H](O)c1ccccc1: 0.0
- CC(=O)NC[C@H](O)[C@H](O)c1ccccc1: 0.0

### C15H25FN4SSi (±0.3 kcal/mol)

- C=C(c1ncn[nH]1)N(C)[C@]12CC[C@H]([Si](C)(C)C)[C@H]1SC[C@H]2F: 0.0
- C=C(c1ncn[nH]1)N(C)[C@]12CC[C@H]([Si](C)(C)C)[C@H]1SC[C@@H]2F: 0.1
- C=C(c1ncn[nH]1)N(C)[C@]12CC[C@H]([Si](C)(C)C)[C@@H]1SC[C@H]2F: 17.9
- C=C(c1ncn[nH]1)N(C)[C@]12CC[C@H]([Si](C)(C)C)[C@@H]1SC[C@@H]2F: 20.0

### C10H19NO2 (±0.2 kcal/mol)

- COC(=O)[C@H]1CCCC[C@@H]1N(C)C: 0.0
- COC(=O)[C@H]1CCCC[C@H]1N(C)C: 2.2

### C16H29N3Si (±0.3 kcal/mol)

- CC[Si@](C)(CCCC[C@H]1CCCCN1)c1ccnnc1: 0.0
- CC[Si@](C)(CCCC[C@@H]1CCCCN1)c1ccnnc1: 0.8

### C11H22 (±0.5 kcal/mol)

- CC(C)[C@H]1CC[C@H](C(C)C)C1: 0.0
- CC(C)[C@H]1CC[C@@H]1C(C)(C)C: 16.4